# Computed bond lengths and angles (isolated molecules, atoms numbered as in the SMILES, hydrogens last)

## CCC(=O)OC(=O)CF

bond,length (Å)
C1-C2,1.517
C2-C3,1.497
C3=O4,1.196
C3-O5,1.378
O5-C6,1.379
C6=O7,1.190
C6-C8,1.514
C8-F9,1.375

angle,value (degrees)
C1-C2-C3,112.3
C2-C3-O4,127.3
C2-C3-O5,110.7
O4-C3-O5,122.0
C3-O5-C6,117.2
O5-C6-O7,120.9
O5-C6-C8,116.3
O7-C6-C8,122.7
C6-C8-F9,111.6

## CCC(=O)OC(C)=O

bond,length (Å)
C1-C2,1.517
C2-C3,1.502
C3=O4,1.198
C3-O5,1.368
O5-C6,1.398
C6-C7,1.498
C6=O8,1.191

angle,value (degrees)
C1-C2-C3,112.5
C2-C3-O4,126.1
C2-C3-O5,109.7
O4-C3-O5,124.1
C3-O5-C6,122.4
O5-C6-C7,117.8
O5-C6-O8,116.9
C7-C6-O8,125.2

## CCCC(=O)OC(=O)CC

bond,length (Å)
C1-C2,1.522
C2-C3,1.523
C3-C4,1.505
C4=O5,1.191
C4-O6,1.401
O6-C7,1.367
C7=O8,1.199
C7-C9,1.502
C9-C10,1.517

angle,value (degrees)
C1-C2-C3,112.7
C2-C3-C4,111.7
C3-C4-O5,125.5
C3-C4-O6,117.3
O5-C4-O6,117.0
C4-O6-C7,121.7
O6-C7-O8,123.9
O6-C7-C9,110.0
O8-C7-C9,126.1
C7-C9-C10,112.4

## CCCC(=O)OC(=O)CC(=O)OC

bond,length (Å)
C1-C2,1.523
C2-C3,1.520
C3-C4,1.498
C4=O5,1.198
C4-O6,1.376
O6-C7,1.375
C7=O8,1.193
C7-C9,1.509
C9-C10,1.508
C10=O11,1.204
C10-O12,1.335
O12-C13,1.435

angle,value (degrees)
C1-C2-C3,112.7
C2-C3-C4,113.1
C3-C4-O5,127.0
C3-C4-O6,109.9
O5-C4-O6,123.0
C4-O6-C7,122.5
O6-C7-O8,118.1
O6-C7-C9,119.1
O8-C7-C9,122.8
C7-C9-C10,115.3
C9-C10-O11,126.2
C9-C10-O12,109.9
O11-C10-O12,124.0
C10-O12-C13,114.5

## CCCC(=O)OC(=O)CCC#N

bond,length (Å)
C1-C2,1.522
C2-C3,1.521
C3-C4,1.500
C4=O5,1.189
C4-O6,1.398
O6-C7,1.374
C7=O8,1.193
C7-C9,1.502
C9-C10,1.524
C10-C11,1.462
C11#N12,1.156

angle,value (degrees)
C1-C2-C3,112.6
C2-C3-C4,112.9
C3-C4-O5,127.7
C3-C4-O6,109.9
O5-C4-O6,122.3
C4-O6-C7,119.0
O6-C7-O8,124.0
O6-C7-C9,110.2
O8-C7-C9,125.8
C7-C9-C10,110.7
C9-C10-C11,111.1
C10-C11-N12,178.7